# Calculated conformers (isolated molecules, atoms numbered as in the SMILES, hydrogens last, ±0.004 eV)

## CN[C@H]1CC[C@@H]2CCN[C@H]2[C@H](OC(F)(F)F)S1

| conformer | shape | relative energy (eV) |
| --- | --- | --- |
| 1 | C1-N2-C3-C4 161°; C10-C11-O12-C13 140°; C11-O12-C13-F14 54° | 0.000 |
| 2 | C1-N2-C3-C4 162°; C10-C11-O12-C13 136°; C11-O12-C13-F14 58° | 0.089 |
| 3 | C1-N2-C3-C4 -61°; C10-C11-O12-C13 137°; C11-O12-C13-F14 177° | 0.090 |
| 4 | C1-N2-C3-C4 -61°; C10-C11-O12-C13 -88°; C11-O12-C13-F14 158° | 0.116 |
| 5 | C1-N2-C3-C4 -62°; C10-C11-O12-C13 72°; C11-O12-C13-F14 40° | 0.192 |

## CN[C@H]1CC[C@H]2CCN[C@H]2C1

| conformer | shape | relative energy (eV) |
| --- | --- | --- |
| 1 | C1-N2-C3-C4 167°; N2 on C3 equatorial; C7 on C6 axial; N9 on C10 equatorial | 0.000 |
| 2 | C1-N2-C3-C4 -67°; N2 on C3 equatorial; C7 on C6 axial; N9 on C10 equatorial | 0.081 |
| 3 | C1-N2-C3-C4 68° | 0.082 |
| 4 | C1-N2-C3-C4 159° | 0.085 |
| 5 | C1-N2-C3-C4 173° | 0.101 |